Geometry, calculated (gas phase, Å, at the energy minimum)

26
C13H11NS
H -1.26 1.38 1.37
C 2.41 -1.28 0.03
H -0.84 -0.53 -2.44
N 3.68 2.16 -0.16
C 0.63 0.51 -0.45
H -3.30 -0.74 -2.60
H 3.61 -2.90 0.95
H 1.02 0.46 -1.47
C -1.70 0.92 0.50
C 1.78 -2.39 1.97
C 1.23 -0.65 0.30
C -2.85 -0.28 -1.73
C 2.73 -2.29 0.99
H 3.03 -1.03 -0.81
S 0.50 -1.28 1.73
H -3.70 1.17 1.21
C 2.54 2.04 -0.01
H 0.86 1.91 1.21
C -3.66 0.20 -0.70
H 1.76 -3.07 2.80
C -0.88 0.44 -0.53
H 0.59 2.68 -0.35
H -4.74 0.10 -0.77
C 1.10 1.86 0.15
C -1.47 -0.16 -1.64
C -3.08 0.79 0.41

Structure: N#CC[C@H](c1ccccc1)c1cccs1

34
C13H14Cl3NO2S
Cl 2.25 3.31 1.86
Cl -2.48 -0.69 1.07
C 0.96 1.44 0.21
H -1.67 -3.50 1.18
C -1.57 -2.51 -0.71
N -0.33 1.72 3.01
H 1.26 1.85 -1.89
H -0.83 1.41 3.82
H 2.63 2.26 -0.87
C -0.52 -0.53 -2.41
H -3.20 -3.44 0.33
C -2.13 -3.56 0.20
H -0.11 0.22 -3.07
C 0.92 1.23 2.86
O -0.43 1.60 0.30
C 2.77 0.62 1.29
C -0.43 -1.87 -2.74
C 1.67 1.64 1.56
H -1.94 -4.55 -0.21
C -1.21 1.30 -0.85
C 1.55 2.27 -0.92
H 3.61 1.04 0.75
H -0.85 1.96 2.18
H -2.22 1.58 -0.56
H 1.21 3.30 -0.85
H -0.91 1.92 -1.69
C -0.94 -2.85 -1.90
Cl 0.35 -2.33 -4.21
C -1.15 -0.15 -1.22
O 1.50 0.59 3.71
S 1.64 -0.30 0.18
C -1.67 -1.15 -0.40
H 3.09 0.08 2.18
H -0.84 -3.89 -2.17

Structure: Cc1cc(Cl)cc(CO[C@]2(C)SC[C@]2(Cl)C(N)=O)c1Cl

39
C14H21FO2Si
C 3.27 -0.18 -0.25
H -0.02 -2.32 -0.52
C 0.69 0.12 0.70
H -0.47 -0.84 -2.56
C -1.75 1.96 1.40
Si -1.02 0.23 1.47
C 0.99 0.49 -0.63
H 0.59 0.24 -3.46
H 1.11 2.62 -2.47
H -0.63 2.91 -2.51
H -1.07 2.66 1.88
H -0.55 -3.96 -0.07
H -1.02 1.02 -1.01
H -1.92 -0.16 3.71
C -0.88 -2.97 -0.34
H -1.95 2.32 0.39
H 3.58 0.52 -2.47
O 2.64 0.70 -2.36
H 0.27 3.12 -1.00
H -1.46 -3.01 -1.27
H -0.64 -1.31 3.38
O -2.01 -3.04 1.75
C -2.20 -0.97 0.59
C 3.01 -0.56 1.05
C -0.08 1.05 -1.56
H -1.14 0.58 -3.38
F 4.52 -0.30 -0.76
C 0.19 2.51 -1.90
H 3.80 -0.96 1.66
C 1.71 -0.40 1.51
C 2.30 0.34 -1.09
C -1.74 -2.39 0.76
H -3.17 -0.87 1.08
H -0.24 0.36 3.82
H -2.29 -0.71 -0.46
H 1.49 -0.69 2.53
C -0.93 -0.27 3.26
H -2.69 1.97 1.95
C -0.28 0.20 -2.82

Structure: CC(=O)C[Si](C)(C)c1ccc(F)c(O)c1C(C)C